Calculated deprotonation enthalpies of COc1nc(OC(C)(CNC(C)=O)n2cnnn2)no1 (gas phase, 298.15 K, ±0.7 kcal/mol)

ion formed: atom; deprotonation enthalpy (kcal/mol)
COc1nc(OC(C)(C[N-]C(C)=O)n2cnnn2)no1: N; 337.4
[CH2-]C(=O)NCC(C)(Oc1noc(OC)n1)n1cnnn1: C; 356.5